# Geometry and vibrations, computed (gas phase, Å, at the energy minimum)

## C[Si](C)(C)[C@H]1CC[C@H](OCCO)[C@@H]2CC[C@@H]21, C13H26O2Si

Frequencies (harmonic, cm-1): 28, 36, 52, 58, 108, 112, 139, 152, 156, 158, 175, 185, 188, 193, 206, 234, 253, 271, 274, 315, 352, 404, 429, 435, 462, 498, 591, 598, 625, 668, 675, 696, 699, 727, 758, 762, 793, 819, 858, 859, 876, 881, 905, 919, 922, 944, 949, 971, 999, 1012, 1042, 1067, 1083, 1090, 1098, 1137, 1141, 1157, 1168, 1194, 1211, 1218, 1239, 1251, 1260, 1263, 1270, 1276, 1284, 1287, 1288, 1294, 1308, 1342, 1367, 1369, 1376, 1385, 1393, 1406, 1426, 1448, 1459, 1460, 1460, 1471, 1471, 1477, 1486, 1493, 1500, 1507, 1508, 1512, 2955, 2978, 2993, 3011, 3018, 3024, 3025, 3026, 3033, 3036, 3043, 3050, 3060, 3068, 3071, 3086, 3105, 3106, 3108, 3108, 3109, 3110, 3110, 3112, 3128, 3813
Zero-point energy: 233.9 kcal/mol
Entropy at 298.15 K (vibrations below 60 cm^-1 counted as 60): 593.3 J/(mol K)
Rotational constants (GHz): 1.093, 0.210, 0.192

42
C[Si](C)(C)[C@H]1CC[C@H](OCCO)[C@@H]2CC[C@@H]21 C13H26O2Si
H -0.875 2.228 -0.503
H 2.495 1.231 1.648
H 0.023 4.229 0.152
H 2.330 0.219 0.207
H 2.930 4.582 -0.691
H -0.848 -1.061 -2.270
H 1.014 -0.325 2.929
O 1.074 2.770 -0.861
C 1.822 0.573 1.102
C -0.774 -0.419 -1.390
C -0.524 -3.649 1.653
H -1.556 -4.875 -1.155
H 0.088 1.758 1.598
C 0.409 1.105 0.784
H -0.559 -3.000 2.529
H -0.002 -4.151 -1.561
H -0.204 1.292 -2.607
H 0.792 -1.518 -0.464
H -3.136 -1.700 1.261
O 1.393 5.336 -1.858
H -3.573 -3.280 0.619
C -0.141 -0.327 1.058
H 1.906 5.833 0.034
C 1.903 4.947 -0.599
H 1.591 -1.574 1.807
C -0.227 -1.208 -0.195
H 0.514 -3.956 1.508
H -1.490 -3.486 -2.235
C -1.047 -3.927 -1.341
C -3.001 -2.373 0.413
C 0.120 1.761 -0.553
H -1.106 -4.545 1.878
H 1.145 0.431 -1.877
C 1.149 -0.582 1.878
H -1.788 -0.067 -1.174
Si -1.198 -2.790 0.136
H -1.080 -0.351 1.616
H 1.245 4.521 -2.345
H -3.441 -1.898 -0.465
C 0.123 0.775 -1.703
C 1.052 3.871 0.028
H 1.453 3.597 1.009

## C[Si](C)(C)[C@H]1CC[C@@H](OCCO)[C@H]2CC[C@H]21, C13H26O2Si

Frequencies (harmonic, cm-1): 18, 31, 37, 83, 101, 107, 136, 148, 162, 170, 174, 188, 193, 202, 215, 238, 270, 288, 304, 312, 342, 392, 405, 435, 491, 528, 572, 604, 634, 676, 696, 698, 714, 718, 756, 766, 789, 794, 857, 860, 869, 877, 896, 907, 918, 936, 950, 959, 980, 1000, 1025, 1058, 1087, 1094, 1103, 1128, 1135, 1144, 1166, 1180, 1200, 1222, 1237, 1251, 1256, 1265, 1273, 1275, 1285, 1286, 1287, 1294, 1330, 1356, 1361, 1365, 1372, 1384, 1391, 1395, 1420, 1444, 1459, 1461, 1462, 1471, 1471, 1477, 1479, 1490, 1494, 1499, 1507, 1513, 2961, 2978, 2990, 3022, 3024, 3025, 3026, 3030, 3032, 3037, 3048, 3058, 3062, 3073, 3074, 3082, 3104, 3106, 3107, 3109, 3110, 3110, 3118, 3124, 3139, 3820
Zero-point energy: 233.9 kcal/mol
Entropy at 298.15 K (vibrations below 60 cm^-1 counted as 60): 587.3 J/(mol K)
Rotational constants (GHz): 0.695, 0.306, 0.281

42
C[Si](C)(C)[C@H]1CC[C@@H](OCCO)[C@H]2CC[C@H]21 C13H26O2Si
C 0.480 1.297 0.408
C -1.765 -0.171 0.795
H -0.812 1.393 3.441
H 0.725 -1.653 -3.018
H 1.741 -1.132 3.386
H 0.676 2.369 0.255
C 1.181 0.565 -0.745
C -2.796 0.097 -0.324
H -0.234 -2.991 -0.702
C 0.509 0.873 -2.080
H -2.125 -0.225 1.822
C 0.208 1.777 3.412
H -0.835 -1.609 -3.878
H 3.423 1.382 3.128
C 2.979 1.547 2.145
C -0.348 -1.849 -2.925
H -3.168 -0.758 -0.882
H 2.232 0.858 -0.783
H 1.162 -0.516 -0.586
H -1.504 1.956 0.899
H 0.646 1.634 4.402
H 3.607 1.040 1.411
Si 1.220 0.909 2.099
H -1.638 -3.500 -2.511
H -2.115 1.940 -1.435
H -3.632 0.691 0.042
C -0.911 0.317 -2.098
C -1.749 1.000 -1.017
C -0.564 -3.299 -2.569
H -1.376 0.500 -3.076
O 0.076 -3.628 -1.351
H 3.018 2.617 1.937
C -1.038 1.127 0.361
H 1.778 -1.476 1.660
H 0.232 -1.342 2.501
H -1.175 -1.057 0.570
H 0.156 2.850 3.224
H 1.089 0.470 -2.912
H -0.132 -3.939 -3.336
C 1.239 -0.931 2.437
H 0.455 1.956 -2.229
O -0.915 -1.091 -1.877

## C[Si](C)(C)[C@H]1CC[C@H](S(=O)(=O)C2CCOCC2)C[C@H]1[N+](=O)[O-], C14H27NO5SSi

Frequencies (harmonic, cm-1): 22, 36, 53, 56, 65, 68, 101, 108, 123, 129, 155, 172, 186, 191, 204, 216, 220, 222, 232, 240, 245, 255, 258, 294, 311, 341, 348, 382, 396, 418, 465, 473, 490, 499, 531, 532, 582, 616, 648, 682, 684, 698, 702, 710, 734, 771, 776, 789, 799, 830, 833, 855, 862, 864, 872, 875, 915, 931, 935, 950, 966, 1009, 1030, 1035, 1050, 1052, 1063, 1101, 1124, 1134, 1150, 1160, 1172, 1182, 1186, 1201, 1253, 1256, 1258, 1275, 1288, 1292, 1297, 1300, 1303, 1320, 1323, 1336, 1339, 1350, 1355, 1362, 1376, 1379, 1387, 1390, 1395, 1409, 1415, 1425, 1456, 1460, 1464, 1471, 1474, 1480, 1483, 1492, 1497, 1500, 1503, 1508, 1513, 1602, 2974, 2981, 3012, 3024, 3025, 3028, 3036, 3044, 3050, 3056, 3061, 3072, 3083, 3084, 3101, 3102, 3103, 3106, 3108, 3108, 3110, 3116, 3117, 3120, 3121, 3123, 3140
Zero-point energy: 259.5 kcal/mol
Entropy at 298.15 K (vibrations below 60 cm^-1 counted as 60): 683.6 J/(mol K)
Rotational constants (GHz): 0.521, 0.127, 0.115

49
C[Si](C)(C)[C@H]1CC[C@H](S(=O)(=O)C2CCOCC2)C[C@H]1[N+](=O)[O-] C14H27NO5SSi
H 1.181 -2.412 0.347
S -1.291 -1.438 1.067
O -0.932 -0.764 2.288
C -5.312 -1.009 1.339
H -5.222 -1.446 -1.879
O -1.274 -2.874 1.027
C 3.068 0.458 -2.309
C 1.925 -0.506 1.034
C 2.554 3.261 -1.251
C -0.266 0.631 -0.520
H -3.275 -2.480 -0.775
O -5.675 -1.538 0.078
H 5.227 0.624 0.152
H 0.464 2.497 0.248
C -2.937 -0.892 0.629
H -2.902 0.200 0.652
H 3.462 -0.537 -2.105
H -0.601 -1.421 -1.126
H -3.624 -0.957 2.681
H 1.574 3.267 -1.730
H 2.507 3.920 -0.382
H 3.706 0.916 -3.069
C -3.890 -1.390 1.717
H 1.750 -1.351 -0.927
H 2.386 1.508 1.515
H -2.794 -0.957 -1.541
H 4.925 2.260 0.736
H 5.514 2.003 -0.906
H 0.179 0.793 -1.506
N 3.340 -0.986 1.218
H -5.419 0.084 1.323
C 0.497 1.442 0.521
H 1.480 -0.617 2.020
H -4.956 0.066 -0.994
O 3.865 -1.630 0.318
H 3.268 3.693 -1.954
O 3.896 -0.652 2.251
C 1.959 0.981 0.654
C 1.207 -1.375 0.014
H 2.072 0.355 -2.742
H -6.021 -1.413 2.057
H -3.814 -2.475 1.793
Si 3.102 1.535 -0.779
H -1.298 0.977 -0.593
H 0.001 1.343 1.488
C 4.851 1.606 -0.134
C -3.389 -1.396 -0.737
C -4.852 -1.027 -0.947
C -0.218 -0.877 -0.262